Vibrations, computed (isolated molecules, harmonic):

**CC(=O)N[C@@H]1C=C[C@@H](c2ccco2)C=C1, C12H13NO2**

Harmonic vibrations (cm^-1): 21, 25, 44, 48, 66, 96, 136, 196, 228, 300, 355, 372, 411, 450, 476, 498, 578, 589, 610, 629, 636, 668, 721, 745, 766, 818, 850, 879, 882, 899, 917, 953, 981, 987, 996, 1006, 1018, 1025, 1036, 1060, 1102, 1121, 1130, 1166, 1183, 1213, 1218, 1255, 1260, 1318, 1340, 1349, 1374, 1405, 1407, 1424, 1444, 1481, 1494, 1535, 1548, 1635, 1689, 1733, 1744, 3000, 3056, 3058, 3143, 3148, 3162, 3163, 3182, 3184, 3259, 3270, 3292, 3638
Zero-point energy: 143.1 kcal/mol
Entropy at 298.15 K (vibrations below 60 cm^-1 counted as 60): 498.1 J/(mol K)
Rotational constants (GHz): 2.163, 0.247, 0.238

**CC(=O)O[C@@H]1C=C[C@H](B(O)O)C=C1, C8H11BO4**

Harmonic vibrations (cm^-1): 37, 45, 86, 94, 104, 132, 152, 208, 290, 313, 316, 383, 460, 482, 556, 563, 575, 591, 617, 669, 692, 752, 765, 789, 828, 853, 928, 940, 991, 997, 998, 1012, 1022, 1045, 1052, 1071, 1116, 1125, 1152, 1189, 1222, 1277, 1344, 1361, 1379, 1393, 1414, 1422, 1445, 1459, 1482, 1490, 1679, 1722, 1782, 3034, 3053, 3066, 3146, 3156, 3157, 3178, 3180, 3181, 3677, 3846
Zero-point energy: 119.4 kcal/mol
Entropy at 298.15 K (vibrations below 60 cm^-1 counted as 60): 468.8 J/(mol K)
Rotational constants (GHz): 1.432, 0.567, 0.480

**CC(=O)O[C@@H]1C=C[C@@H](B(O)O)C=C1, C8H11BO4**

Harmonic vibrations (cm^-1): 28, 45, 48, 74, 83, 104, 158, 201, 282, 325, 364, 374, 453, 475, 517, 556, 579, 604, 611, 636, 643, 671, 732, 768, 844, 902, 925, 953, 969, 995, 1000, 1017, 1024, 1038, 1044, 1053, 1073, 1123, 1158, 1181, 1218, 1280, 1335, 1353, 1366, 1373, 1410, 1417, 1445, 1447, 1481, 1487, 1676, 1724, 1792, 3037, 3056, 3066, 3142, 3156, 3170, 3181, 3190, 3193, 3836, 3851
Zero-point energy: 119.1 kcal/mol
Entropy at 298.15 K (vibrations below 60 cm^-1 counted as 60): 479.3 J/(mol K)
Rotational constants (GHz): 2.314, 0.366, 0.345

**CC(=O)O[C@@H]1C=C[C@H](Br)C=C1, C8H9BrO2**

Harmonic vibrations (cm^-1): 26, 52, 72, 101, 133, 201, 237, 260, 320, 377, 472, 500, 546, 574, 610, 645, 704, 758, 803, 897, 923, 953, 966, 999, 1005, 1015, 1044, 1053, 1073, 1133, 1165, 1185, 1221, 1277, 1353, 1364, 1392, 1411, 1427, 1446, 1481, 1487, 1685, 1730, 1796, 3056, 3066, 3103, 3142, 3179, 3182, 3184, 3198, 3203
Zero-point energy: 97.5 kcal/mol
Entropy at 298.15 K (vibrations below 60 cm^-1 counted as 60): 445.2 J/(mol K)
Rotational constants (GHz): 1.914, 0.339, 0.330